Calculated bond lengths and angles (gas phase, atoms numbered as in the SMILES, hydrogens last):

N#CC/C=C/C=N/[C@@H]1CO1

bond: length (Å)
N1#C2: 1.156
C2-C3: 1.462
C3-C4: 1.502
C4=C5: 1.336
C5-C6: 1.456
C6=N7: 1.276
N7-C8: 1.418
C8-C9: 1.459
C9-O10: 1.437
O10-C8: 1.426

angle: value (degrees)
N1-C2-C3: 179.1
C2-C3-C4: 113.4
C3-C4-C5: 125.5
C4-C5-C6: 121.2
C5-C6-N7: 120.5
C6-N7-C8: 117.5
N7-C8-C9: 120.7
N7-C8-O10: 120.0
C9-C8-O10: 59.7
C8-C9-O10: 59.0
C9-O10-C8: 61.3

N#CC/C=C\C=N\CC#N

bond: length (Å)
N1#C2: 1.156
C2-C3: 1.463
C3-C4: 1.504
C4=C5: 1.341
C5-C6: 1.460
C6=N7: 1.277
N7-C8: 1.454
C8-C9: 1.467
C9#N10: 1.155

angle: value (degrees)
N1-C2-C3: 178.9
C2-C3-C4: 111.6
C3-C4-C5: 125.5
C4-C5-C6: 126.5
C5-C6-N7: 123.1
C6-N7-C8: 115.8
N7-C8-C9: 110.0
C8-C9-N10: 179.1

N#CC/C=C/C=N\Cc1ccccc1

bond: length (Å)
N1#C2: 1.156
C2-C3: 1.462
C3-C4: 1.503
C4=C5: 1.336
C5-C6: 1.463
C6=N7: 1.276
N7-C8: 1.467
C8-C9: 1.509
C9:C10: 1.396
C10:C11: 1.388
C11:C12: 1.393
C12:C13: 1.389
C13:C14: 1.393
C14:C9: 1.392

angle: value (degrees)
N1-C2-C3: 178.0
C2-C3-C4: 112.7
C3-C4-C5: 124.8
C4-C5-C6: 121.2
C5-C6-N7: 128.0
C6-N7-C8: 118.4
N7-C8-C9: 111.3
C8-C9-C10: 119.9
C8-C9-C14: 121.0
C10-C9-C14: 119.0
C9-C10-C11: 120.4
C10-C11-C12: 120.2
C11-C12-C13: 119.7
C12-C13-C14: 120.0

N#CC/C=C\C=N/Cc1ccccc1

bond: length (Å)
N1#C2: 1.156
C2-C3: 1.465
C3-C4: 1.505
C4=C5: 1.340
C5-C6: 1.464
C6=N7: 1.278
N7-C8: 1.463
C8-C9: 1.510
C9:C10: 1.395
C10:C11: 1.389
C11:C12: 1.392
C12:C13: 1.389
C13:C14: 1.392
C14:C9: 1.393

angle: value (degrees)
N1-C2-C3: 179.1
C2-C3-C4: 111.1
C3-C4-C5: 126.4
C4-C5-C6: 125.1
C5-C6-N7: 127.6
C6-N7-C8: 118.7
N7-C8-C9: 112.4
C8-C9-C10: 120.8
C8-C9-C14: 120.2
C10-C9-C14: 119.0
C9-C10-C11: 120.4
C10-C11-C12: 120.3
C11-C12-C13: 119.6
C12-C13-C14: 120.0

N#CC/C=C\C=N\Cc1ccccc1

bond: length (Å)
N1#C2: 1.156
C2-C3: 1.464
C3-C4: 1.504
C4=C5: 1.340
C5-C6: 1.463
C6=N7: 1.275
N7-C8: 1.456
C8-C9: 1.507
C9:C10: 1.395
C10:C11: 1.388
C11:C12: 1.393
C12:C13: 1.389
C13:C14: 1.393
C14:C9: 1.391

angle: value (degrees)
N1-C2-C3: 179.1
C2-C3-C4: 111.5
C3-C4-C5: 125.3
C4-C5-C6: 126.2
C5-C6-N7: 122.9
C6-N7-C8: 116.8
N7-C8-C9: 109.7
C8-C9-C10: 120.1
C8-C9-C14: 120.8
C10-C9-C14: 119.1
C9-C10-C11: 120.5
C10-C11-C12: 120.1
C11-C12-C13: 119.8
C12-C13-C14: 120.0

N#CC/C=C\C=N/S

bond: length (Å)
N1#C2: 1.156
C2-C3: 1.465
C3-C4: 1.504
C4=C5: 1.341
C5-C6: 1.456
C6=N7: 1.286
N7-S8: 1.696

angle: value (degrees)
N1-C2-C3: 179.2
C2-C3-C4: 111.3
C3-C4-C5: 126.1
C4-C5-C6: 125.6
C5-C6-N7: 127.2
C6-N7-S8: 118.8